## Bond dissociation enthalpies (computed, gas phase, 298.15 K, some bonds left out, from a machine-learned potential, ±0.5 kcal/mol)

### CCC1NC1N(C)C

{"bond": "C-N", "radicals_formed": "CCC1NC1[N]C + [CH3]", "bond_dissociation_enthalpy_kcal_per_mol": 75.6}
{"bond": "C-C", "radicals_formed": "[CH3] + [CH2]C1NC1N(C)C", "bond_dissociation_enthalpy_kcal_per_mol": 86.9}
{"bond": "C-N", "radicals_formed": "CCC1[CH]N1 + C[N]C", "bond_dissociation_enthalpy_kcal_per_mol": 88.5}
{"bond": "C-H", "radicals_formed": "[CH2]N(C)C1NC1CC + [H]", "bond_dissociation_enthalpy_kcal_per_mol": 93.4}
{"bond": "C-C", "radicals_formed": "[CH2]C + CN(C)C1[CH]N1", "bond_dissociation_enthalpy_kcal_per_mol": 96.4}
{"bond": "N-H", "radicals_formed": "CCC1[N]C1N(C)C + [H]", "bond_dissociation_enthalpy_kcal_per_mol": 96.7}
{"bond": "C-H", "radicals_formed": "C[CH]C1NC1N(C)C + [H]", "bond_dissociation_enthalpy_kcal_per_mol": 97.0}
{"bond": "C-H", "radicals_formed": "CCC1N[C]1N(C)C + [H]", "bond_dissociation_enthalpy_kcal_per_mol": 98.7}
{"bond": "C-H", "radicals_formed": "[CH2]CC1NC1N(C)C + [H]", "bond_dissociation_enthalpy_kcal_per_mol": 101.7}
{"bond": "C-H", "radicals_formed": "CC[C]1NC1N(C)C + [H]", "bond_dissociation_enthalpy_kcal_per_mol": 102.4}

### COC1NC1Br

{"bond": "C-Br", "radicals_formed": "COC1[CH]N1 + [Br]", "bond_dissociation_enthalpy_kcal_per_mol": 74.9}
{"bond": "C-O", "radicals_formed": "C[O] + BrC1[CH]N1", "bond_dissociation_enthalpy_kcal_per_mol": 95.2}
{"bond": "C-H", "radicals_formed": "[CH2]OC1NC1Br + [H]", "bond_dissociation_enthalpy_kcal_per_mol": 97.9}
{"bond": "N-H", "radicals_formed": "COC1[N]C1Br + [H]", "bond_dissociation_enthalpy_kcal_per_mol": 99.0}
{"bond": "C-H", "radicals_formed": "CO[C]1NC1Br + [H]", "bond_dissociation_enthalpy_kcal_per_mol": 102.0}
{"bond": "C-H", "radicals_formed": "COC1N[C]1Br + [H]", "bond_dissociation_enthalpy_kcal_per_mol": 102.6}

### COC1NC1CF

{"bond": "C-O", "radicals_formed": "C[O] + FCC1[CH]N1", "bond_dissociation_enthalpy_kcal_per_mol": 94.1}
{"bond": "C-H", "radicals_formed": "COC1NC1[CH]F + [H]", "bond_dissociation_enthalpy_kcal_per_mol": 97.2}
{"bond": "C-H", "radicals_formed": "[CH2]OC1NC1CF + [H]", "bond_dissociation_enthalpy_kcal_per_mol": 97.6}
{"bond": "C-C", "radicals_formed": "COC1[CH]N1 + [CH2]F", "bond_dissociation_enthalpy_kcal_per_mol": 97.7}
{"bond": "N-H", "radicals_formed": "COC1[N]C1CF + [H]", "bond_dissociation_enthalpy_kcal_per_mol": 98.3}
{"bond": "C-H", "radicals_formed": "CO[C]1NC1CF + [H]", "bond_dissociation_enthalpy_kcal_per_mol": 102.3}
{"bond": "C-H", "radicals_formed": "COC1N[C]1CF + [H]", "bond_dissociation_enthalpy_kcal_per_mol": 103.3}
{"bond": "C-F", "radicals_formed": "[CH2]C1NC1OC + [F]", "bond_dissociation_enthalpy_kcal_per_mol": 109.1}

### COCC1NC1C(C)=O

{"bond": "C-O", "radicals_formed": "C[O] + [CH2]C1NC1C(C)=O", "bond_dissociation_enthalpy_kcal_per_mol": 81.6}
{"bond": "C-O", "radicals_formed": "[CH3] + CC(=O)C1NC1C[O]", "bond_dissociation_enthalpy_kcal_per_mol": 82.7}
{"bond": "C-C", "radicals_formed": "COCC1NC1[C]=O + [CH3]", "bond_dissociation_enthalpy_kcal_per_mol": 86.1}
{"bond": "C-C", "radicals_formed": "COCC1[CH]N1 + C[C]=O", "bond_dissociation_enthalpy_kcal_per_mol": 91.5}
{"bond": "C-C", "radicals_formed": "[CH2]OC + CC(=O)C1[CH]N1", "bond_dissociation_enthalpy_kcal_per_mol": 91.9}
{"bond": "C-H", "radicals_formed": "CO[CH]C1NC1C(C)=O + [H]", "bond_dissociation_enthalpy_kcal_per_mol": 92.1}
{"bond": "C-H", "radicals_formed": "[CH2]C(=O)C1NC1COC + [H]", "bond_dissociation_enthalpy_kcal_per_mol": 95.0}
{"bond": "C-H", "radicals_formed": "[CH2]OCC1NC1C(C)=O + [H]", "bond_dissociation_enthalpy_kcal_per_mol": 96.7}
{"bond": "N-H", "radicals_formed": "COCC1[N]C1C(C)=O + [H]", "bond_dissociation_enthalpy_kcal_per_mol": 96.7}
{"bond": "C-H", "radicals_formed": "COCC1N[C]1C(C)=O + [H]", "bond_dissociation_enthalpy_kcal_per_mol": 100.1}
{"bond": "C-H", "radicals_formed": "COC[C]1NC1C(C)=O + [H]", "bond_dissociation_enthalpy_kcal_per_mol": 103.2}

### COCC1NC1CCl

{"bond": "C-Cl", "radicals_formed": "[CH2]C1NC1COC + [Cl]", "bond_dissociation_enthalpy_kcal_per_mol": 82.4}
{"bond": "C-O", "radicals_formed": "C[O] + [CH2]C1NC1CCl", "bond_dissociation_enthalpy_kcal_per_mol": 83.1}
{"bond": "C-O", "radicals_formed": "[CH3] + [O]CC1NC1CCl", "bond_dissociation_enthalpy_kcal_per_mol": 83.6}
{"bond": "C-H", "radicals_formed": "CO[CH]C1NC1CCl + [H]", "bond_dissociation_enthalpy_kcal_per_mol": 93.0}
{"bond": "C-C", "radicals_formed": "[CH2]OC + ClCC1[CH]N1", "bond_dissociation_enthalpy_kcal_per_mol": 93.5}
{"bond": "C-C", "radicals_formed": "COCC1[CH]N1 + [CH2]Cl", "bond_dissociation_enthalpy_kcal_per_mol": 95.9}
{"bond": "C-H", "radicals_formed": "[CH2]OCC1NC1CCl + [H]", "bond_dissociation_enthalpy_kcal_per_mol": 96.9}
{"bond": "C-H", "radicals_formed": "COCC1NC1[CH]Cl + [H]", "bond_dissociation_enthalpy_kcal_per_mol": 96.9}
{"bond": "N-H", "radicals_formed": "COCC1[N]C1CCl + [H]", "bond_dissociation_enthalpy_kcal_per_mol": 97.5}
{"bond": "C-H", "radicals_formed": "COCC1N[C]1CCl + [H]", "bond_dissociation_enthalpy_kcal_per_mol": 102.7}
{"bond": "C-H", "radicals_formed": "COC[C]1NC1CCl + [H]", "bond_dissociation_enthalpy_kcal_per_mol": 103.9}

### COCC1NC1N(C)C

{"bond": "C-N", "radicals_formed": "C[N]C1NC1COC + [CH3]", "bond_dissociation_enthalpy_kcal_per_mol": 76.0}
{"bond": "C-O", "radicals_formed": "C[O] + [CH2]C1NC1N(C)C", "bond_dissociation_enthalpy_kcal_per_mol": 82.6}
{"bond": "C-O", "radicals_formed": "[CH3] + CN(C)C1NC1C[O]", "bond_dissociation_enthalpy_kcal_per_mol": 83.2}
{"bond": "C-N", "radicals_formed": "COCC1[CH]N1 + C[N]C", "bond_dissociation_enthalpy_kcal_per_mol": 88.8}
{"bond": "C-H", "radicals_formed": "[CH2]N(C)C1NC1COC + [H]", "bond_dissociation_enthalpy_kcal_per_mol": 92.9}
{"bond": "C-H", "radicals_formed": "CO[CH]C1NC1N(C)C + [H]", "bond_dissociation_enthalpy_kcal_per_mol": 93.0}
{"bond": "C-C", "radicals_formed": "[CH2]OC + CN(C)C1[CH]N1", "bond_dissociation_enthalpy_kcal_per_mol": 93.6}
{"bond": "C-H", "radicals_formed": "[CH2]OCC1NC1N(C)C + [H]", "bond_dissociation_enthalpy_kcal_per_mol": 96.2}
{"bond": "N-H", "radicals_formed": "COCC1[N]C1N(C)C + [H]", "bond_dissociation_enthalpy_kcal_per_mol": 96.8}
{"bond": "C-H", "radicals_formed": "COCC1N[C]1N(C)C + [H]", "bond_dissociation_enthalpy_kcal_per_mol": 98.2}
{"bond": "C-H", "radicals_formed": "COC[C]1NC1N(C)C + [H]", "bond_dissociation_enthalpy_kcal_per_mol": 102.3}